Bonds broken and formed (calculated, gas phase, 298.15 K, bond dissociation enthalpies in kJ/mol, from a machine-learned potential, ±3 kJ/mol):

CSCN=CCc1ccccc1 + Cl -> CSCN=CCCl + c1ccccc1
Broken: C-C in CSCN=CCc1ccccc1 386.1, Cl-H in Cl 431.1
Formed: C-Cl in CSCN=CCCl 303.1, C-H in c1ccccc1 471.0
ΔH = 817.2 - 774.1 = 43.1 kJ/mol

CC(=O)NCOC(=O)c1cccc(C(C)C)c1 + Br -> CC(C)c1cccc(Br)c1 + CC(=O)NCOC=O
Broken: C-C in CC(=O)NCOC(=O)c1cccc(C(C)C)c1 454.7, Br-H in Br 364.7
Formed: C-Br in CC(C)c1cccc(Br)c1 344.0, C-H in CC(=O)NCOC=O 415.8
ΔH = 819.4 - 759.8 = 59.6 kJ/mol